Calculated conformers of COCC/C(O)=C/Cc1ccccc1 (gas phase, atoms numbered as in the SMILES, hydrogens last, ±0.4 kJ/mol):

conformer: shape, ΔE (kJ/mol)
- 1: C1-O2-C3-C4 175°; O2-C3-C4-C5 -66°; C3-C4-C5-O6 59°; C4-C5-O6-H22 -19°; C5-C7-C8-C9 102°; hydrogen bond O6-H···O2 1.88 Å, 0.0
- 2: C1-O2-C3-C4 175°; O2-C3-C4-C5 -68°; C3-C4-C5-O6 56°; C4-C5-O6-H22 -14°; C5-C7-C8-C9 -106°; hydrogen bond O6-H···O2 1.89 Å, 0.2
- 3: C1-O2-C3-C4 -82°; O2-C3-C4-C5 -63°; C3-C4-C5-O6 55°; C4-C5-O6-H22 -22°; C5-C7-C8-C9 101°; hydrogen bond O6-H···O2 1.87 Å, 6.4
- 4: C1-O2-C3-C4 -85°; O2-C3-C4-C5 -65°; C3-C4-C5-O6 53°; C4-C5-O6-H22 -17°; C5-C7-C8-C9 -108°; hydrogen bond O6-H···O2 1.87 Å, 6.7